**Calculated proton affinities (isolated molecules, 298.15 K, from a machine-learned potential, ±0.6 kcal/mol)**

**NC(OCC(=O)OC1Cc2ccccc21)c1nn[nH]n1**

ion formed: atom | proton affinity (kcal/mol)
[NH3+]C(OCC(=O)OC1Cc2ccccc21)c1nn[nH]n1: N | 226.5
NC(OCC(=O)OC1Cc2ccccc21)c1n[nH]n[nH+]1: N | 222.0
NC(OCC(=O)OC1Cc2ccccc21)c1nn[nH][nH+]1: N | 209.3
NC(OCC(=O)OC1Cc2ccccc21)c1n[nH][nH+]n1: N | 202.3

**C#CCOC(=N)CC=C**

C#CCOC(=[NH2+])CC=C: N | 226.1
C#CC[OH+]C(=N)CC=C: O | 186.0

**C=CC(NC=CCC(C)=O)B(O)O**

C=CC([NH2+]C=CCC(C)=O)B(O)O: N | 223.8
C=CC(NC=CCC(C)=O)B(O)[OH2+]: O | 193.5

**N=C(CN)CCC(=O)O**

NCC(=[NH2+])CCC(=O)O: N | 235.0
N=C(C[NH3+])CCC(=O)O: N | 228.2

**CCC(C)(C)c1ccc(OC)cc1**

CCC(C)(C)c1ccc([OH+]C)cc1: O | 190.8

**CCc1cccc(C(=O)CCl)c1**

CCc1cccc(C(=[OH+])CCl)c1: O | 206.7

**OB(O)C1=NOCC1**

OB(O)C1=[NH+]OCC1: N | 209.9
OB(O)C1=N[OH+]CC1: O | 189.7
OB([OH2+])C1=NOCC1: O | 182.7

**CC(CC=O)c1ccc([N+](=O)[O-])cc1**

CC(CC=[OH+])c1ccc([N+](=O)[O-])cc1: O | 190.4